Geometry and vibrations (calculated, isolated molecules, Å, at the energy minimum)

CO/C=C/c1cc(Cl)cc(Nc2noc(C(F)(F)F)n2)c1, C12H9ClF3N3O2

Harmonic vibrations (cm^-1): 10, 23, 28, 39, 46, 74, 99, 129, 152, 180, 182, 225, 237, 242, 274, 279, 307, 310, 331, 390, 395, 437, 450, 452, 462, 523, 552, 561, 588, 607, 672, 691, 718, 726, 767, 782, 795, 824, 843, 880, 888, 913, 919, 968, 983, 1009, 1012, 1043, 1071, 1138, 1182, 1183, 1199, 1208, 1219, 1255, 1259, 1273, 1303, 1321, 1336, 1352, 1382, 1409, 1467, 1483, 1494, 1504, 1516, 1566, 1623, 1640, 1657, 1677, 1695, 3025, 3094, 3166, 3196, 3197, 3203, 3204, 3244, 3644
Zero-point energy: 129.2 kcal/mol
Entropy at 298.15 K (vibrations below 60 cm^-1 counted as 60): 599.3 J/(mol K)
Rotational constants (GHz): 0.361, 0.118, 0.090

30
C12H9ClF3N3O2
C -0.603 1.683 -2.310
N -1.623 -1.500 0.549
F -5.587 -3.421 -0.351
C -3.506 -2.549 0.213
H 4.516 1.959 2.323
N -1.908 -0.049 -1.326
F -5.022 -3.472 1.728
C -0.734 0.712 -1.311
C 2.415 0.444 1.692
F -4.080 -4.806 0.325
O -2.468 -2.528 1.031
H -2.566 0.129 -2.064
C 0.548 2.446 -2.338
C 4.621 0.874 2.367
H 5.266 0.600 3.194
H 2.445 2.899 -1.456
C 1.561 2.280 -1.405
H 0.156 -0.246 0.375
Cl 0.727 3.643 -3.577
C -2.283 -1.051 -0.496
C 1.425 1.315 -0.407
H 5.045 0.511 1.430
C -4.573 -3.580 0.481
H -1.376 1.832 -3.050
O 3.371 0.258 2.622
C 2.512 1.165 0.565
H 3.425 1.695 0.334
N -3.485 -1.691 -0.743
H 1.511 -0.076 1.975
C 0.269 0.523 -0.369

CO/C=C\c1cc(Cl)cc(Nc2noc(C(F)(F)F)n2)c1, C12H9ClF3N3O2

Harmonic vibrations (cm^-1): 10, 24, 25, 40, 50, 62, 96, 121, 136, 149, 181, 188, 201, 230, 231, 266, 309, 332, 394, 394, 426, 428, 435, 451, 460, 531, 552, 570, 588, 628, 680, 695, 717, 762, 764, 781, 782, 799, 876, 884, 884, 890, 923, 934, 976, 1010, 1014, 1030, 1082, 1142, 1147, 1184, 1195, 1203, 1218, 1222, 1256, 1259, 1308, 1312, 1325, 1353, 1409, 1440, 1465, 1485, 1499, 1506, 1513, 1567, 1619, 1645, 1654, 1676, 1708, 3031, 3104, 3158, 3163, 3193, 3205, 3218, 3244, 3642
Zero-point energy: 129.0 kcal/mol
Entropy at 298.15 K (vibrations below 60 cm^-1 counted as 60): 606.2 J/(mol K)
Rotational constants (GHz): 0.383, 0.117, 0.091

30
C12H9ClF3N3O2
C -0.527 -2.338 2.117
H -1.050 -2.371 -4.223
C -1.321 -3.183 -3.558
C 1.744 5.760 -0.097
H -0.377 -1.036 -1.007
C -0.126 -1.215 2.815
O -0.994 -2.760 -2.241
C -0.309 -1.093 0.069
N 0.999 2.749 1.749
H 0.287 1.124 -0.939
Cl -0.010 -1.293 4.541
C 1.375 4.363 0.330
C -1.054 -3.495 0.022
F 2.915 6.112 0.425
F 1.826 5.834 -1.414
H 0.498 0.841 2.760
H -2.389 -3.384 -3.644
C 0.790 2.395 0.501
H -1.270 -4.352 0.646
O 1.400 4.101 1.625
H -1.552 -4.664 -1.658
C -1.222 -3.699 -1.292
N 1.018 3.392 -0.433
C 0.190 -0.017 2.185
H -0.763 -3.248 2.650
H -0.757 -4.077 -3.827
N 0.385 1.181 0.060
F 0.829 6.630 0.322
C -0.624 -2.286 0.719
C 0.092 0.028 0.797

CO/C=C/c1cncnc1, C7H8N2O

Harmonic vibrations (cm^-1): 53, 88, 124, 228, 254, 272, 316, 403, 410, 504, 522, 637, 704, 740, 819, 885, 924, 966, 980, 987, 1004, 1061, 1136, 1181, 1183, 1204, 1217, 1243, 1286, 1333, 1368, 1381, 1451, 1461, 1480, 1504, 1516, 1595, 1627, 1696, 3026, 3096, 3159, 3166, 3168, 3194, 3196, 3200
Zero-point energy: 90.0 kcal/mol
Entropy at 298.15 K (vibrations below 60 cm^-1 counted as 60): 391.2 J/(mol K)
Rotational constants (GHz): 4.562, 0.633, 0.564

18
C7H8N2O
H -1.040 1.091 3.004
C 2.004 -0.208 -0.486
C 2.238 -1.257 -2.471
H -2.742 1.603 3.084
H 2.471 0.241 0.383
N 0.929 -1.338 -2.707
C 0.614 -0.249 -0.595
H -1.681 2.238 1.802
C -1.481 -0.150 0.689
C -1.918 1.371 2.420
H 2.892 -1.675 -3.224
C 0.132 -0.821 -1.774
H 0.189 1.080 1.074
O -2.353 0.288 1.616
N 2.824 -0.703 -1.411
C -0.240 0.302 0.458
H -0.930 -0.848 -1.982
H -1.909 -0.964 0.119